Geometry and vibrations, computed (gas phase, Å, at the energy minimum):

**N=C(CN)OCC(N)=O, C4H9N3O2**

Frequencies (harmonic, cm-1): 34, 66, 108, 161, 209, 241, 271, 318, 394, 411, 492, 545, 565, 648, 679, 742, 836, 883, 901, 929, 984, 1012, 1028, 1119, 1137, 1166, 1189, 1295, 1322, 1358, 1389, 1419, 1455, 1487, 1491, 1628, 1666, 1719, 1768, 3037, 3075, 3096, 3173, 3481, 3518, 3531, 3620, 3704
Zero-point energy: 93.3 kcal/mol
Entropy at 298.15 K (vibrations below 60 cm^-1 counted as 60): 405.6 J/(mol K)
Rotational constants (GHz): 4.193, 0.817, 0.752

18
N=C(CN)OCC(N)=O C4H9N3O2
O 0.9718 0.0228 -0.5789
N 0.2643 0.4528 2.9269
H 1.5911 -0.7079 1.6881
H -1.7803 -0.4972 -0.8892
H 0.8264 0.7498 3.7098
C 0.2630 0.4181 0.4896
H 1.2849 0.3635 -2.5417
H -0.1907 -0.4086 3.1943
H -2.1816 -1.8038 -1.9930
C 0.4310 0.2898 -1.8787
N -0.9236 0.8559 0.4132
N -1.5440 -1.1048 -1.6594
C -0.4518 -0.8354 -2.4068
C 1.0869 0.2597 1.7440
H 1.8663 1.0212 1.7194
H -0.1278 1.2252 -1.8529
O -0.1686 -1.4172 -3.4375
H -1.2171 1.1163 1.3526

**N=C(CN)OCCN, C4H11N3O**

Frequencies (harmonic, cm-1): 52, 78, 117, 151, 204, 216, 256, 321, 329, 440, 505, 559, 672, 821, 843, 879, 910, 920, 943, 998, 1013, 1079, 1117, 1142, 1148, 1185, 1221, 1282, 1317, 1363, 1391, 1397, 1410, 1464, 1490, 1494, 1511, 1663, 1668, 1724, 3025, 3048, 3053, 3090, 3094, 3106, 3487, 3500, 3526, 3584, 3616
Zero-point energy: 105.0 kcal/mol
Entropy at 298.15 K (vibrations below 60 cm^-1 counted as 60): 399.6 J/(mol K)
Rotational constants (GHz): 5.079, 0.917, 0.827

19
N=C(CN)OCCN C4H11N3O
H 0.4733 -3.5644 -0.3650
N 1.4928 -0.7334 -1.0959
H -2.4738 2.0784 -1.0111
H 0.9238 -1.6653 1.7970
H -0.6109 3.4662 -0.5155
H 1.9439 -1.6436 -1.1566
H -2.3582 1.3201 0.4167
H -0.6126 -1.9762 1.0140
H -0.0628 1.2522 -1.5627
H 1.2019 -3.8038 1.0678
N -2.1980 2.2055 -0.0457
O -0.0185 0.3089 0.2719
N 1.0697 -3.1323 0.3268
H 1.2014 1.8055 -0.4634
H -0.5304 2.7275 1.0727
C 0.4650 -1.9133 0.8398
C 0.1595 1.4883 -0.5211
C -0.7812 2.5367 0.0288
C 0.7153 -0.7570 -0.0985

**N=C(CN)OC[N+](=O)[O-], C3H7N3O3**

Frequencies (harmonic, cm-1): 48, 56, 93, 126, 220, 246, 319, 372, 393, 531, 571, 575, 658, 729, 836, 885, 915, 928, 992, 1044, 1113, 1120, 1179, 1193, 1308, 1313, 1356, 1387, 1412, 1446, 1478, 1491, 1639, 1667, 1750, 3035, 3093, 3122, 3201, 3495, 3529, 3620
Zero-point energy: 77.9 kcal/mol
Entropy at 298.15 K (vibrations below 60 cm^-1 counted as 60): 400.0 J/(mol K)
Rotational constants (GHz): 4.083, 0.874, 0.851

16
N=C(CN)OC[N+](=O)[O-] C3H7N3O3
C 0.1492 0.4180 0.1400
O -0.5600 -2.2321 -1.0702
N 1.0861 0.4916 -0.6959
N -0.9070 -1.4791 -1.9560
H 1.6698 1.0677 2.9727
N 1.5956 0.6100 2.0770
C -1.3067 -0.0610 -1.6011
H 1.9459 0.6957 -0.1917
H -0.2876 1.4898 1.9032
O -0.9961 -1.7442 -3.1425
H 1.9721 -0.3217 2.1833
H -0.3782 -0.2535 2.0682
C 0.2121 0.5584 1.6364
H -2.3622 0.0082 -1.8361
H -0.6930 0.5705 -2.2343
O -1.1399 0.1816 -0.2530

**N=C(CN)OCc1cccs1, C7H10N2OS**

Frequencies (harmonic, cm-1): 23, 42, 74, 98, 156, 191, 210, 271, 302, 332, 451, 530, 556, 576, 605, 664, 714, 724, 767, 841, 848, 873, 914, 917, 939, 988, 998, 1011, 1064, 1100, 1115, 1131, 1186, 1209, 1246, 1291, 1318, 1360, 1387, 1404, 1459, 1485, 1492, 1507, 1587, 1664, 1724, 3030, 3064, 3092, 3112, 3209, 3225, 3254, 3484, 3528, 3617
Zero-point energy: 105.7 kcal/mol
Entropy at 298.15 K (vibrations below 60 cm^-1 counted as 60): 441.8 J/(mol K)
Rotational constants (GHz): 2.840, 0.399, 0.382

21
N=C(CN)OCc1cccs1 C7H10N2OS
H 1.2721 -0.9072 -1.0655
H -0.5215 3.2676 -3.8062
N 1.0434 -2.0469 1.2200
H -2.1559 -0.5066 -2.4197
H 0.6594 -0.7735 4.7364
C -0.6310 2.3327 -3.2834
C 0.4435 -0.2060 2.7871
C -0.2880 0.3734 -1.8168
C -1.6625 1.4414 -3.3591
C 0.5989 -0.8848 1.4476
N 1.0658 -0.9933 3.8398
C -1.4633 0.3165 -2.5130
H -0.6246 -0.1217 2.9878
H 2.0542 -0.7933 3.9030
C 0.2398 -0.6296 -0.8552
H 0.8261 0.8133 2.6921
S 0.5796 1.8086 -2.1938
H 1.2775 -2.4688 2.1162
H -2.5264 1.5832 -3.9893
O 0.1744 -0.0676 0.4643
H -0.3613 -1.5373 -0.8920

**N=C(CO)OCCc1ccccc1, C10H13NO2**

Frequencies (harmonic, cm-1): 20, 38, 62, 88, 125, 140, 233, 251, 290, 352, 359, 396, 412, 481, 499, 557, 586, 629, 677, 712, 762, 781, 858, 861, 902, 916, 928, 976, 988, 999, 1004, 1018, 1025, 1050, 1069, 1113, 1122, 1129, 1172, 1198, 1212, 1230, 1240, 1302, 1333, 1341, 1361, 1376, 1394, 1408, 1453, 1485, 1492, 1494, 1498, 1534, 1633, 1655, 1721, 3050, 3052, 3072, 3110, 3118, 3135, 3165, 3166, 3184, 3194, 3206, 3501, 3848
Zero-point energy: 136.9 kcal/mol
Entropy at 298.15 K (vibrations below 60 cm^-1 counted as 60): 464.1 J/(mol K)
Rotational constants (GHz): 1.445, 0.462, 0.390

26
N=C(CO)OCCc1ccccc1 C10H13NO2
C 0.3539 -1.3613 -0.7320
H -0.1007 -4.4849 0.5042
H -1.5276 2.4804 -0.3554
C -1.2836 0.4954 -1.1690
H 2.2718 0.7155 1.3026
H 1.7101 2.0240 2.3330
N 0.9167 2.6734 -0.7152
H -2.4486 -3.7013 0.5059
H -2.1944 1.1806 0.6680
C -1.3812 1.4629 0.0032
H -2.2441 0.5202 -1.6878
H 1.6939 -2.9788 -0.2976
C -1.9662 -1.7651 -0.2802
H 1.1385 -0.7057 -1.0895
C 0.6666 -2.6417 -0.2884
H 3.1130 3.3877 1.2255
O 3.2012 2.4746 0.9466
H -2.9959 -1.4292 -0.2811
O -0.2175 1.4205 0.8388
C -0.9642 -0.9067 -0.7319
C -1.6594 -3.0469 0.1631
H -0.5255 0.8582 -1.8599
C 0.8859 2.0213 0.3696
H 1.8634 3.0167 -0.8545
C 2.0344 1.7783 1.3204
C -0.3404 -3.4883 0.1617